A distorted molecule: calculated positions (Å) and forces (eV/Å, ±0.009); atoms in the order of the SMILES, hydrogens last

# Cc1ccc(C=C=CCF)cc1

Energy above the relaxed shape: 10.352 eV

| atom | x (Å) | y (Å) | z (Å) | Fx (eV/Å) | Fy (eV/Å) | Fz (eV/Å) |
| --- | --- | --- | --- | --- | --- | --- |
| C1 | 0.615 | 3.689 | -1.441 | -1.602 | 2.439 | 1.933 |
| C2 | 0.233 | 2.395 | -0.395 | 20.658 | -0.266 | -42.760 |
| C3 | 0.691 | 1.128 | -1.273 | 2.786 | 12.512 | -5.254 |
| C4 | 0.500 | 0.116 | -0.686 | -3.017 | -13.798 | 8.227 |
| C5 | -0.103 | 0.209 | 0.767 | -0.642 | 0.481 | 0.948 |
| C6 | -0.409 | -0.977 | 1.571 | -0.125 | 2.105 | 1.705 |
| C7 | -0.008 | -2.163 | 1.354 | 0.735 | -3.894 | -1.961 |
| C8 | 0.235 | -3.388 | 0.937 | 2.792 | -1.895 | -0.459 |
| C9 | -0.668 | -4.316 | 0.121 | -0.637 | 3.158 | 1.321 |
| F10 | -0.368 | -4.712 | -1.098 | 2.547 | -0.811 | -2.665 |
| C11 | -0.431 | 1.451 | 1.393 | 0.016 | -5.877 | -0.967 |
| C12 | -0.230 | 2.461 | 0.532 | -17.122 | 7.743 | 34.066 |
| H13 | -0.044 | 4.729 | -1.103 | 1.546 | -2.981 | -0.820 |
| H14 | 0.340 | 3.489 | -2.501 | 0.137 | -0.105 | 0.892 |
| H15 | 1.683 | 4.120 | -1.433 | -1.359 | -1.305 | 0.289 |
| H16 | 1.303 | 1.155 | -2.287 | -1.760 | 0.551 | 2.181 |
| H17 | 0.699 | -0.983 | -1.125 | -0.414 | 2.485 | 1.320 |
| H18 | -0.784 | -0.876 | 2.612 | -0.224 | 0.586 | -0.878 |
| H19 | 1.250 | -3.990 | 1.181 | -2.125 | 1.901 | -0.297 |
| H20 | -0.827 | -5.122 | 0.700 | -0.345 | -3.103 | 1.995 |
| H21 | -1.594 | -3.901 | -0.075 | -2.128 | 1.540 | 0.661 |
| H22 | -0.985 | 1.654 | 2.276 | -0.044 | -0.755 | 0.837 |
| H23 | -0.554 | 3.468 | 0.922 | 0.328 | -0.710 | -0.316 |